Computed positions (Å) and forces (eV/Å, ±0.009), distorted molecules. Atoms in the order of the SMILES, hydrogens last

CC[C@H](Cl)C#N

Energy above the relaxed shape: 0.151 eV

C1: at (-1.000, -0.045, 1.031); force (1.145, 1.107, 1.547)
C2: at (-0.314, 0.730, -0.093); force (0.416, -0.232, -0.125)
C3: at (1.012, 0.084, -0.533); force (0.042, -0.488, 1.737)
Cl4: at (1.811, 1.014, -1.768); force (0.323, 0.456, -0.687)
C5: at (0.800, -1.300, -0.983); force (0.519, 2.530, 0.732)
N6: at (0.624, -2.379, -1.291); force (-0.423, -2.342, -0.693)
H7: at (-1.238, -1.070, 0.814); force (0.077, -0.357, -0.313)
H8: at (-1.918, 0.473, 1.291); force (-0.109, -0.038, 0.043)
H9: at (-0.340, -0.008, 1.967); force (-0.896, -0.212, -1.223)
H10: at (-0.945, 0.768, -0.967); force (-0.293, 0.051, -0.309)
H11: at (-0.085, 1.770, 0.181); force (-0.133, -0.393, 0.103)
H12: at (1.715, 0.057, 0.344); force (-0.668, -0.082, -0.810)

C=C(O)/C=C/C(C)=O

Energy above the relaxed shape: 0.943 eV

C1: at (1.709, -0.416, -2.600); force (-2.985, 1.515, -2.003)
C2: at (1.385, -0.397, -1.308); force (0.285, -0.237, 0.218)
O3: at (2.243, -0.841, -0.359); force (-2.516, 0.814, 2.007)
C4: at (0.106, 0.063, -0.810); force (-0.623, 0.300, 0.357)
C5: at (-0.345, 0.045, 0.455); force (4.955, -1.881, 1.625)
C6: at (-1.575, 0.568, 0.907); force (1.291, -1.391, 4.778)
C7: at (-1.869, 0.539, 2.467); force (3.021, -1.968, -2.709)
O8: at (-2.355, 0.946, 0.145); force (-4.488, 2.306, -3.593)
H9: at (0.919, 0.010, -3.375); force (1.956, -1.081, 1.734)
H10: at (2.625, -0.805, -2.945); force (0.846, -0.268, -0.414)
H11: at (3.034, -1.144, -0.699); force (2.281, -0.837, -1.354)
H12: at (-0.580, 0.489, -1.513); force (-0.123, 0.092, -0.628)
H13: at (0.379, -0.344, 1.272); force (-1.229, 0.543, -1.448)
H14: at (-1.717, -0.500, 2.796); force (-0.242, 0.361, 0.028)
H15: at (-2.820, 0.864, 2.565); force (-2.892, 1.045, 0.730)
H16: at (-1.125, 1.135, 2.932); force (0.462, 0.689, 0.674)

C=C(C)[C@H]1CO1

Energy above the relaxed shape: 0.908 eV

C1: at (0.947, 0.048, 1.389); force (1.539, 0.657, 0.308)
C2: at (0.350, 0.384, 0.297); force (0.750, 1.684, -2.831)
C3: at (1.043, 1.335, -0.768); force (-6.113, -2.721, -0.521)
C4: at (-0.972, -0.118, -0.013); force (-2.422, 0.171, -2.240)
C5: at (-1.320, -1.523, -0.443); force (4.990, 0.025, 1.809)
O6: at (-1.627, -1.011, 0.826); force (-0.576, -0.356, 1.329)
H7: at (0.502, -0.482, 2.121); force (-1.567, -1.940, 2.085)
H8: at (1.913, 0.377, 1.613); force (1.371, 0.586, 0.168)
H9: at (1.014, 0.743, -1.694); force (0.549, 0.389, 0.059)
H10: at (0.312, 2.151, -0.935); force (0.732, -0.091, 0.096)
H11: at (1.946, 1.638, -0.484); force (3.536, 1.188, 1.057)
H12: at (-1.701, 0.563, -0.482); force (0.568, 0.294, 0.382)
H13: at (-0.372, -2.153, -0.392); force (-1.534, 0.379, -0.316)
H14: at (-2.071, -1.834, -1.067); force (-1.823, -0.265, -1.385)